Computed bond dissociation enthalpy by substituent (gas phase, 298.15 K, machine-learned potential, ±0.5 kcal/mol):

substituent: molecule | product | bond dissociation enthalpy (kcal/mol)
- 4-aminophenyl: Cc1ccc(CC(O)(O)c2ccc(N)cc2)cc1 | [CH2]c1ccc(C)cc1 + Nc1ccc([C](O)O)cc1 | 69.4
- methylthio: CSC(O)(O)Cc1ccc(C)cc1 | CS[C](O)O + [CH2]c1ccc(C)cc1 | 75.2
- 2-oxopropyl: CC(=O)CC(O)(O)Cc1ccc(C)cc1 | CC(=O)C[C](O)O + [CH2]c1ccc(C)cc1 | 76.0
- methyl: Cc1ccc(CC(C)(O)O)cc1 | [CH2]c1ccc(C)cc1 + C[C](O)O | 77.6
- cyclopropyl: Cc1ccc(CC(O)(O)C2CC2)cc1 | [CH2]c1ccc(C)cc1 + O[C](O)C1CC1 | 78.4
- H: Cc1ccc(CC(O)O)cc1 | [CH2]c1ccc(C)cc1 + O[CH]O | 80.0

- bromo: NC(=O)CC(N)CBr | N[C](CBr)CC(N)=O + [H] | 84.2
- chloro: NC(=O)CC(N)CCl | N[C](CCl)CC(N)=O + [H] | 88.5
- nitro: NC(=O)CC(N)C[N+](=O)[O-] | N[C](CC(N)=O)C[N+](=O)[O-] + [H] | 89.0
- amino: NCC(N)CC(N)=O | NC[C](N)CC(N)=O + [H] | 90.6
- acetamido: CC(=O)NCC(N)CC(N)=O | CC(=O)NC[C](N)CC(N)=O + [H] | 90.7
- trifluoromethyl: NC(=O)CC(N)CC(F)(F)F | N[C](CC(N)=O)CC(F)(F)F + [H] | 91.0
- hydroxymethyl: NC(=O)CC(N)CCO | N[C](CCO)CC(N)=O + [H] | 91.1
- methoxycarbonyl: COC(=O)CC(N)CC(N)=O | COC(=O)C[C](N)CC(N)=O + [H] | 91.1
- vinyl: C=CCC(N)CC(N)=O | C=CC[C](N)CC(N)=O + [H] | 91.1
- aminomethyl: NCCC(N)CC(N)=O | NCC[C](N)CC(N)=O + [H] | 91.2
- ethyl: CCCC(N)CC(N)=O | CCC[C](N)CC(N)=O + [H] | 91.5
- hydroxy: NC(=O)CC(N)CO | N[C](CO)CC(N)=O + [H] | 91.8

- methylthio: CSC(N)C(=O)NCN(C)C | CSC(N)C(=O)[N]CN(C)C + [H] | 107.2
- bromo: CN(C)CNC(=O)C(N)Br | CN(C)C[N]C(=O)C(N)Br + [H] | 107.2
- fluoro: CN(C)CNC(=O)C(N)F | CN(C)C[N]C(=O)C(N)F + [H] | 108.5
- 2-thienyl: CN(C)CNC(=O)C(N)c1cccs1 | CN(C)C[N]C(=O)C(N)c1cccs1 + [H] | 108.5
- nitro: CN(C)CNC(=O)C(N)[N+](=O)[O-] | CN(C)C[N]C(=O)C(N)[N+](=O)[O-] + [H] | 109.6
- tert-butyl: CN(C)CNC(=O)C(N)C(C)(C)C | CN(C)C[N]C(=O)C(N)C(C)(C)C + [H] | 110.3
- amino: CN(C)CNC(=O)C(N)N | CN(C)C[N]C(=O)C(N)N + [H] | 110.5
- ethyl: CCC(N)C(=O)NCN(C)C | CCC(N)C(=O)[N]CN(C)C + [H] | 110.6
- methyl: CC(N)C(=O)NCN(C)C | CC(N)C(=O)[N]CN(C)C + [H] | 110.6
- methoxycarbonyl: COC(=O)C(N)C(=O)NCN(C)C | COC(=O)C(N)C(=O)[N]CN(C)C + [H] | 111.8
- carboxy: CN(C)CNC(=O)C(N)C(=O)O | CN(C)C[N]C(=O)C(N)C(=O)O + [H] | 114.2
- dihydroxyboryl: CN(C)CNC(=O)C(N)B(O)O | CN(C)C[N]C(=O)C(N)B(O)O + [H] | 115.6